**Isomers of C17H23ClN4O (computed, gas phase, 298.15 K, machine-learned potential, ±0.014 eV)**

isomer	enthalpy above the lowest of these (eV)
Cl[C@H]1CC[C@@](CCCc2ccncn2)(CNc2ncco2)CC1	0.000
Cl[C@H]1CC[C@](CCCc2ccncn2)(CNc2ncco2)CC1	0.160